Vibrations of CC(=O)[C@H]1CC[C@H](Cl)C1=O, C7H9ClO2 (computed, gas phase, harmonic):

Harmonic vibrations (cm^-1): 49, 73, 128, 154, 165, 188, 288, 329, 367, 449, 522, 550, 614, 654, 697, 712, 817, 830, 886, 923, 965, 1006, 1038, 1056, 1090, 1143, 1175, 1182, 1211, 1242, 1254, 1296, 1320, 1353, 1356, 1399, 1476, 1483, 1484, 1493, 1770, 1802, 3044, 3056, 3079, 3088, 3118, 3133, 3144, 3150, 3167
Zero-point energy: 395 kJ/mol
Entropy at 298.15 K (vibrations below 60 cm^-1 counted as 60): 412.9 J/(mol K)
Rotational constants (GHz): 2.225, 0.796, 0.663